## Enthalpies of isomers, computed (gas phase, 298.15 K, from a machine-learned potential, ±1 kJ/mol)

### C15H25NO

isomer	relative enthalpy (kJ/mol)
C(=N/[C@@]12CCCCC[C@H]1OC2)/C1CCCCC1	33.1
C(=N\[C@@]12CCCCC[C@H]1OC2)/C1CCCCC1	20.4
C(=N/[C@@]12CCCCC[C@@H]1OC2)/C1CCCCC1	9.7
C(=N\[C@@]12CCCCC[C@@H]1OC2)/C1CCCCC1	0.0

### C5H9NO3

isomer	relative enthalpy (kJ/mol)
CO[C@@H](C[C@@H]1CO1)N=O	4.6
CO[C@@H](C[C@H]1CO1)N=O	0.0